# Bond dissociation enthalpies (computed, gas phase, 298.15 K, ±0.5 kcal/mol)

## O=C(Oc1nnc(OC(=O)c2cnncn2)s1)c1ccccc1

bond	radicals formed	bond dissociation enthalpy (kcal/mol)
C-H	O=C(Oc1nnc(OC(=O)c2cnncn2)s1)c1[c]cccc1 + [H] (hydrogen atom)	114.5
C-H	O=C(Oc1nnc(OC(=O)c2cnncn2)s1)c1c[c]ccc1 + [H] (hydrogen atom)	113.3
C-H	O=C(Oc1nnc(OC(=O)c2cnncn2)s1)c1cc[c]cc1 + [H] (hydrogen atom)	113.0
C-C	O=[C]Oc1nnc(OC(=O)c2cnncn2)s1 + [c]1ccccc1 (phenyl radical)	112.5
C-H	O=C(Oc1nnc(OC(=O)c2cnn[c]n2)s1)c1ccccc1 + [H] (hydrogen atom)	111.1
C-H	O=C(Oc1nnc(OC(=O)c2[c]nncn2)s1)c1ccccc1 + [H] (hydrogen atom)	110.8
C-O	[O]C(=O)c1ccccc1 + O=C(Oc1nn[c]s1)c1cnncn1	100.8
C-O	O=C(Oc1nn[c]s1)c1ccccc1 + [O]C(=O)c1cnncn1	100.2
C-C	O=[C]Oc1nnc(OC(=O)c2ccccc2)s1 + [c]1cnncn1	96.0
C-O	O=[C]c1ccccc1 + [O]c1nnc(OC(=O)c2cnncn2)s1	70.7
C-O	[O]c1nnc(OC(=O)c2ccccc2)s1 + O=[C]c1cnncn1	68.1

## CC(=O)SCC(N)=O

bond	radicals formed	bond dissociation enthalpy (kcal/mol)
N-H	CC(=O)SCC([NH])=O + [H] (hydrogen atom)	114.5
C-N	CC(=O)SC[C]=O + [NH2] (amino radical)	100.8
C-H	[CH2]C(=O)SCC(N)=O + [H] (hydrogen atom)	97.0
C-H	CC(=O)S[CH]C(N)=O + [H] (hydrogen atom)	93.4
C-C	[CH3] (methyl radical) + NC(=O)CS[C]=O	86.2
C-C	[CH2]SC(C)=O + N[C]=O	82.6
C-S	C[C]=O (acetyl radical) + NC(=O)C[S]	76.5
C-S	CC(=O)[S] + [CH2]C(N)=O	75.4

## CC(=O)OCc1ccc(N)cc1

bond	radicals formed	bond dissociation enthalpy (kcal/mol)
C-H	CC(=O)OCc1c[c]c(N)cc1 + [H] (hydrogen atom)	113.2
C-H	CC(=O)OCc1[c]cc(N)cc1 + [H] (hydrogen atom)	112.6
C-N	CC(=O)OCc1cc[c]cc1 + [NH2] (amino radical)	104.5
C-C	[CH2]OC(C)=O + Nc1cc[c]cc1	103.2
C-O	C[C]=O (acetyl radical) + Nc1ccc(C[O])cc1	100.3
C-H	[CH2]C(=O)OCc1ccc(N)cc1 + [H] (hydrogen atom)	98.6
C-C	[CH3] (methyl radical) + Nc1ccc(CO[C]=O)cc1	93.5
N-H	CC(=O)OCc1ccc([NH])cc1 + [H] (hydrogen atom)	91.2
C-H	CC(=O)O[CH]c1ccc(N)cc1 + [H] (hydrogen atom)	86.3
C-O	CC([O])=O + [CH2]c1ccc(N)cc1	75.8

## CC(C)CNCCc1ccccc1

bond	radicals formed	bond dissociation enthalpy (kcal/mol)
C-H	CC(C)CNCCc1cc[c]cc1 + [H] (hydrogen atom)	112.9
C-H	CC(C)CNCCc1[c]cccc1 + [H] (hydrogen atom)	112.5
C-H	CC(C)CNCCc1c[c]ccc1 + [H] (hydrogen atom)	112.4
C-C	[CH2]CNCC(C)C + [c]1ccccc1 (phenyl radical)	103.9
C-H	[CH2]C(C)CNCCc1ccccc1 + [H] (hydrogen atom)	101.5
C-H	C[C](C)CNCCc1ccccc1 + [H] (hydrogen atom)	97.2
N-H	CC(C)C[N]CCc1ccccc1 + [H] (hydrogen atom)	94.1
C-H	CC(C)[CH]NCCc1ccccc1 + [H] (hydrogen atom)	92.0
C-H	CC(C)CN[CH]Cc1ccccc1 + [H] (hydrogen atom)	91.7
C-H	CC(C)CNC[CH]c1ccccc1 + [H] (hydrogen atom)	89.6
C-C	[CH3] (methyl radical) + C[CH]CNCCc1ccccc1	88.7
C-N	[CH2]C(C)C + [NH]CCc1ccccc1	83.8
C-N	CC(C)C[NH] + [CH2]Cc1ccccc1	83.7
C-C	C[CH]C (isopropyl radical) + [CH2]NCCc1ccccc1	80.2
C-C	[CH2]NCC(C)C + [CH2]c1ccccc1 (benzyl radical)	70.7

## COC(=O)c1cc(SC)cc([N+](=O)[O-])n1

bond	radicals formed	bond dissociation enthalpy (kcal/mol)
C-H	COC(=O)c1[c]c(SC)cc([N+](=O)[O-])n1 + [H] (hydrogen atom)	115.3
C-H	COC(=O)c1cc(SC)[c]c([N+](=O)[O-])n1 + [H] (hydrogen atom)	114.8
C-O	C[O] (methoxy radical) + CSc1cc([C]=O)nc([N+](=O)[O-])c1	101.6
C-C	CO[C]=O + CSc1c[c]nc([N+](=O)[O-])c1	101.2
C-H	[CH2]OC(=O)c1cc(SC)cc([N+](=O)[O-])n1 + [H] (hydrogen atom)	99.4
C-H	[CH2]Sc1cc(C(=O)OC)nc([N+](=O)[O-])c1 + [H] (hydrogen atom)	95.7
C-O	[CH3] (methyl radical) + CSc1cc(C([O])=O)nc([N+](=O)[O-])c1	89.2
C-S	COC(=O)c1c[c]cc([N+](=O)[O-])n1 + C[S]	88.7
C-S	COC(=O)c1cc([S])cc([N+](=O)[O-])n1 + [CH3] (methyl radical)	74.1
C-N	COC(=O)c1cc(SC)c[c]n1 + O=[N+][O-]	66.0

## C#Cc1cc(O)cc(O)c1

bond	radicals formed	bond dissociation enthalpy (kcal/mol)
C-C	[C]#C + Oc1c[c]cc(O)c1	139.5
C-H	[C]#Cc1cc(O)cc(O)c1 + [H] (hydrogen atom)	130.7
C-H	C#Cc1[c]c(O)cc(O)c1 + [H] (hydrogen atom)	115.6
C-H	C#Cc1cc(O)[c]c(O)c1 + [H] (hydrogen atom)	115.3
C-O	C#Cc1c[c]cc(O)c1 + [OH] (hydroxyl radical)	111.8
O-H	C#Cc1cc([O])cc(O)c1 + [H] (hydrogen atom)	88.2

## C=CC1CCC(C(C)=O)C1

bond	radicals formed	bond dissociation enthalpy (kcal/mol)
C-H	[CH]=CC1CCC(C(C)=O)C1 + [H] (hydrogen atom)	111.2
C-H	C=[C]C1CCC(C(C)=O)C1 + [H] (hydrogen atom)	108.2
C-C	[CH]=C (vinyl radical) + CC(=O)C1C[CH]CC1	98.1
C-H	C=CC1[CH]CC(C(C)=O)C1 + [H] (hydrogen atom)	97.6
C-H	C=CC1C[CH]C(C(C)=O)C1 + [H] (hydrogen atom)	97.0
C-H	C=CC1[CH]C(C(C)=O)CC1 + [H] (hydrogen atom)	96.6
C-H	[CH2]C(=O)C1CCC(C=C)C1 + [H] (hydrogen atom)	96.4
C-H	C=CC1CC[C](C(C)=O)C1 + [H] (hydrogen atom)	87.3
C-C	C=CC1CCC([C]=O)C1 + [CH3] (methyl radical)	84.4
C-H	C=C[C]1CCC(C(C)=O)C1 + [H] (hydrogen atom)	82.0
C-C	C=CC1C[CH]CC1 + C[C]=O (acetyl radical)	80.4